## Electron affinities of radicals, calculated (isolated molecules, 298.15 K, machine-learned potential, ±1.9 kJ/mol)

radical	anion	electron affinity (kJ/mol)
CN(C)C(=O)[CH][SiH3]	CN(C)C(=O)[CH-][SiH3]	208.3
[NH]CC1COC(Cl)C1	[NH-]CC1COC(Cl)C1	122.0